Isomers of C13H18N4O2S (calculated, gas phase, 298.15 K, machine-learned potential, ±0.3 kcal/mol)

isomer,ΔH relative to the lowest isomer listed (kcal/mol)
O=C(O[C@H]1CCCS[C@]23C[C@H]2CCC[C@H]13)n1cnnn1,0.0
O=C(O[C@H]1CCCS[C@]23C[C@H]2CCC[C@@H]13)n1cnnn1,0.8
O=C(O[C@H]1CCCS[C@]23C[C@@H]2CCC[C@H]13)n1cnnn1,28.2